# Bond dissociation enthalpies of C=Cc1cc(C(N)=O)no1 (computed, gas phase, 298.15 K, machine-learned potential, ±0.5 kcal/mol)

{"bond": "C-N", "radicals_formed": "C=Cc1cc([C]=O)no1 + amino radical ([NH2])", "bond_dissociation_enthalpy_kcal_per_mol": 103.8}
{"bond": "C-H", "radicals_formed": "C=[C]c1cc(C(N)=O)no1 + hydrogen atom ([H])", "bond_dissociation_enthalpy_kcal_per_mol": 106.0}
{"bond": "C-C", "radicals_formed": "C=Cc1c[c]no1 + N[C]=O", "bond_dissociation_enthalpy_kcal_per_mol": 106.5}
{"bond": "C-H", "radicals_formed": "[CH]=Cc1cc(C(N)=O)no1 + hydrogen atom ([H])", "bond_dissociation_enthalpy_kcal_per_mol": 113.0}
{"bond": "N-H", "radicals_formed": "C=Cc1cc(C([NH])=O)no1 + hydrogen atom ([H])", "bond_dissociation_enthalpy_kcal_per_mol": 116.3}
{"bond": "C-H", "radicals_formed": "C=Cc1[c]c(C(N)=O)no1 + hydrogen atom ([H])", "bond_dissociation_enthalpy_kcal_per_mol": 123.1}
{"bond": "C-C", "radicals_formed": "vinyl radical ([CH]=C) + NC(=O)c1c[c]on1", "bond_dissociation_enthalpy_kcal_per_mol": 125.4}